## Enthalpies of isomers, computed (isolated molecules, 298.15 K, ±0.02 eV)

### C9H9FS2

| isomer | enthalpy above the lowest of these (eV) |
| --- | --- |
| Fc1ccc([C@H]2CSCS2)cc1 | 0.000 |
| C=C[C@H](F)S/C=C/c1cccs1 | 1.382 |
| CSC(=S)Cc1ccc(F)cc1 | 0.156 |

### C16H22Si

| isomer | enthalpy above the lowest of these (eV) |
| --- | --- |
| Cc1ccc([C@@H]2C=C[C@H]([Si](C)(C)C)C=C2)cc1 | 0.025 |
| Cc1ccc([C@@H]2C=C[C@@H]([Si](C)(C)C)C=C2)cc1 | 0.000 |

### C6H10O4S

| isomer | enthalpy above the lowest of these (eV) |
| --- | --- |
| CC(=O)CCC(=O)S(C)(=O)=O | 0.000 |
| C[S@](=O)C(=O)CC(=O)CCO | 0.448 |
| COC(=O)CCC(=O)[S@](C)=O | 0.103 |